Heats of reaction (calculated, gas phase, 298.15 K, machine-learned potential, ±0.03 eV)

reaction	heat of reaction (eV)	Gibbs energy of reaction (eV)	log10 K
O=S(=O)(O)OCCF + ClCl ⇌ O=S(=O)(O)OC(Cl)CF + Cl	-1.150	-1.126	19.0
O=S(=O)(O)OCCF + C ⇌ CCF + COS(=O)(=O)O	0.172	0.046	-0.8
CN(C)CSCC(N)=O + C ⇌ CC(N)=O + CSCN(C)C	0.224	0.038	-0.6
CN(C)CSCC(N)=O + O ⇌ CN(C)CSCC(=O)O + N	0.049	0.067	-1.1
COCC(O)(C#N)CCN + O ⇌ COCC(O)(CCN)C(N)=O	-0.895	-0.386	6.5
COCC(O)(C#N)CCN + ClCl ⇌ COC(Cl)C(O)(C#N)CCN + Cl	-1.299	-1.261	21.3
COC(=O)c1c[nH]c(C(C)=O)n1 + C ⇌ CC + COC(=O)c1c[nH]c(C=O)n1	0.488	0.474	-8.0
COC(=O)c1c[nH]c(C(C)=O)n1 + [H][H] ⇌ COC(=O)c1c[nH]c(C(C)O)n1	-0.487	-0.096	1.6